# Binding of pairs of molecules (computed, isolated molecules, best geometry found, against the relaxed molecules far apart, from a machine-learned potential, ±0.004 eV)

| pair | binding energy (eV) |
| --- | --- |
| OC(O)CCl with O (water) | 0.309 |
| C=C(N)C1CC1 with CCl (chloromethane) | 0.221 |
| O/C(=C/Cl)CBr with CNC (dimethylamine) | 0.520 |
| CO (methanol) with C1CCOC1 (tetrahydrofuran) | 0.311 |
| C=CBCC#N with CCl (chloromethane) | 0.216 |
| O (water) with CN (methylamine) | 0.316 |
| CSNC(=O)O with COC=O (methyl formate) | 0.288 |
| [C-]#[N+]CC#C with CNC (dimethylamine) | 0.253 |